Enthalpies of homolysis of O=C=CC1CC1 (calculated, gas phase, 298.15 K, machine-learned potential, ±1.8 kJ/mol):

bond: radicals formed; enthalpy of homolysis (kJ/mol)
- C-C: [CH]=C=O + [CH]1CC1; 424.4
- C-H: O=C=[C]C1CC1 + [H] (hydrogen atom); 405.9
- C-H: O=C=C[C]1CC1 + [H] (hydrogen atom); 413.3
- C-H: O=C=CC1[CH]C1 + [H] (hydrogen atom); 455.3